Bonds broken and formed, computed (gas phase, 298.15 K, bond dissociation enthalpies in kJ/mol, ±1.9 kJ/mol)

CC=NC(C)=O + chlorine, ClCl → CC=NC(=O)CCl + hydrogen chloride, Cl
Broken: C-H in CC=NC(C)=O 405.2, Cl-Cl in chlorine, ClCl 242.0
Formed: C-Cl in CC=NC(=O)CCl 317.9, H-Cl in hydrogen chloride, Cl 431.1
ΔH = 647.2 - 749.0 = -101.8 kJ/mol